**Electron affinities of radicals, computed (isolated molecules, 298.15 K, from a machine-learned potential, ±2 kJ/mol)**

| radical | anion | electron affinity (kJ/mol) |
| --- | --- | --- |
| [O]Cc1nc(C2CC2)co1 | [O-]Cc1nc(C2CC2)co1 | 216.6 |
| [C]#CC(N)C(=O)OCNC(C)=O | [C-]#CC(N)C(=O)OCNC(C)=O | 366.0 |
| C#C[C](N)C(=O)OCNC(C)=O | C#C[C-](N)C(=O)OCNC(C)=O | 174.0 |
| C#CC(N)C(=O)OC[N]C(C)=O | C#CC(N)C(=O)OC[N-]C(C)=O | 325.1 |
| C#CC(N)C(=O)OCNC([CH2])=O | C#CC(N)C(=O)OCNC([CH2-])=O | 205.5 |
| [O]C(Br)=CC(=O)CS | O=C(C=C([O-])Br)CS | 375.2 |
| O=C(C=C(O)Br)C[S] | O=C(C=C(O)Br)C[S-] | 274.0 |
| O=C([CH]CCO)SCc1ccco1 | O=C([CH-]CCO)SCc1ccco1 | 217.0 |
| [O]CCCC(=O)SCc1ccco1 | O=C(CCC[O-])SCc1ccco1 | 211.5 |